Bond strengths, calculated (isolated molecules, 298.15 K, ±2 kJ/mol):

**O=C1OC(F)CC1Br**

bond: radicals formed, bond dissociation enthalpy (kJ/mol)
- C-F: O=C1O[CH]CC1Br + [F] (fluorine atom), 489.3
- C-H: O=C1O[C](F)CC1Br + [H] (hydrogen atom), 426.5
- C-H: O=C1OC(F)[CH]C1Br + [H] (hydrogen atom), 415.1
- C-H: O=C1OC(F)C[C]1Br + [H] (hydrogen atom), 382.6
- C-Br: O=C1[CH]CC(F)O1 + [Br] (bromine atom), 255.2

**CC(=O)NC(N)C(=O)NCC(C)(C)C**

- N-H: CC(=O)NC(N)C(=O)[N]CC(C)(C)C + [H] (hydrogen atom), 465.3
- N-H: CC(=O)[N]C(N)C(=O)NCC(C)(C)C + [H] (hydrogen atom), 458.8
- C-N: CC(=O)NC(N)[C]=O + CC(C)(C)C[NH], 437.6
- N-H: CC(=O)NC([NH])C(=O)NCC(C)(C)C + [H] (hydrogen atom), 431.8
- C-H: [CH2]C(C)(C)CNC(=O)C(N)NC(C)=O + [H] (hydrogen atom), 429.0
- C-N: CC(=O)NC(N)C([NH])=O + [CH2]C(C)(C)C, 428.6
- C-N: C[C]=O (acetyl radical) + CC(C)(C)CNC(=O)C([NH])N, 412.1
- C-H: [CH2]C(=O)NC(N)C(=O)NCC(C)(C)C + [H] (hydrogen atom), 411.2
- C-H: CC(=O)NC(N)C(=O)N[CH]C(C)(C)C + [H] (hydrogen atom), 394.8
- C-C: [CH3] (methyl radical) + CC(C)(C)CNC(=O)C(N)N[C]=O, 373.3
- C-N: CC([NH])=O + CC(C)(C)CNC(=O)[CH]N, 373.1
- C-C: C[C](C)CNC(=O)C(N)NC(C)=O + [CH3] (methyl radical), 370.6
- C-C: CC(=O)N[CH]N + CC(C)(C)CN[C]=O, 363.6
- C-H: CC(=O)N[C](N)C(=O)NCC(C)(C)C + [H] (hydrogen atom), 348.8
- C-C: [CH2]NC(=O)C(N)NC(C)=O + C[C](C)C (tert-butyl radical), 341.2
- C-N: CC(=O)N[CH]C(=O)NCC(C)(C)C + [NH2] (amino radical), 326.3